## Conformers, computed (gas phase, atoms numbered as in the SMILES, hydrogens last, machine-learned potential, ±0.004 eV)

### N#CCCSCC=O

conformer: shape | energy above the lowest (eV)
1: C2-C3-C4-S5 -55°; C3-C4-S5-C6 -58°; C4-S5-C6-C7 -60°; S5-C6-C7-O8 100° | 0.000
2: C2-C3-C4-S5 -172°; C3-C4-S5-C6 -62°; C4-S5-C6-C7 -59°; S5-C6-C7-O8 102° | 0.009
3: C2-C3-C4-S5 61°; C3-C4-S5-C6 99°; C4-S5-C6-C7 -65°; S5-C6-C7-O8 103° | 0.045
4: C2-C3-C4-S5 179°; C3-C4-S5-C6 174°; C4-S5-C6-C7 -70°; S5-C6-C7-O8 104° | 0.051
5: C2-C3-C4-S5 -66°; C3-C4-S5-C6 -180°; C4-S5-C6-C7 -69°; S5-C6-C7-O8 105° | 0.066

### CSNC(=S)Nc1ccc(F)cc1

1: C1-S2-N3-C4 84°; S2-N3-C4-S5 -177°; N3-C4-N6-C7 177°; C4-N6-C7-C8 -144° | 0.000
2: C1-S2-N3-C4 -83°; S2-N3-C4-S5 175°; N3-C4-N6-C7 -180°; C4-N6-C7-C8 163° | 0.007
3: C1-S2-N3-C4 78°; S2-N3-C4-S5 -5°; N3-C4-N6-C7 -10°; C4-N6-C7-C8 131° | 0.136
4: C1-S2-N3-C4 -81°; S2-N3-C4-S5 5°; N3-C4-N6-C7 1°; C4-N6-C7-C8 114° | 0.153
5: C1-S2-N3-C4 65°; S2-N3-C4-S5 -141°; N3-C4-N6-C7 28°; C4-N6-C7-C8 36° | 0.159

### CP(C)N(c1cnsn1)S(=O)(=O)c1nccc(C(F)(F)F)c1F

1: C1-P2-N4-C5 26°; P2-N4-C5-C6 -122°; P2-N4-S10-O11 -42°; N4-S10-C13-N14 17°; C16-C17-C18-F19 0° | 0.000
2: C1-P2-N4-C5 76°; P2-N4-C5-C6 120°; P2-N4-S10-O11 175°; N4-S10-C13-N14 -12°; C16-C17-C18-F19 0° | 0.000
3: C1-P2-N4-C5 127°; P2-N4-C5-C6 -34°; P2-N4-S10-O11 134°; N4-S10-C13-N14 45°; C16-C17-C18-F19 1° | 0.046
4: C1-P2-N4-C5 134°; P2-N4-C5-C6 -129°; P2-N4-S10-O11 14°; N4-S10-C13-N14 17°; C16-C17-C18-F19 120° | 0.074
5: C1-P2-N4-C5 -68°; P2-N4-C5-C6 -137°; P2-N4-S10-O11 -51°; N4-S10-C13-N14 -128°; C16-C17-C18-F19 0° | 0.082